Bond strengths (calculated, isolated molecules, 298.15 K, ±1.8 kJ/mol)

**N#CCCN=C=N**

| bond | radicals formed | bond dissociation enthalpy (kJ/mol) |
| --- | --- | --- |
| C-C | [C]#N + [CH2]CN=C=N | 509.2 |
| C-H | N#C[CH]CN=C=N + [H] (hydrogen atom) | 395.7 |
| C-H | N#CC[CH]N=C=N + [H] (hydrogen atom) | 391.0 |
| N-H | [N]=C=NCCC#N + [H] (hydrogen atom) | 379.9 |
| C-C | [CH2]C#N + [CH2]N=C=N | 319.3 |
| C-N | [CH2]CC#N + [N]=C=N | 316.7 |

**N#CCN=C=N**

| bond | radicals formed | bond dissociation enthalpy (kJ/mol) |
| --- | --- | --- |
| C-C | [C]#N + [CH2]N=C=N | 455.9 |
| N-H | [N]=C=NCC#N + [H] (hydrogen atom) | 384.1 |
| C-H | N#C[CH]N=C=N + [H] (hydrogen atom) | 356.9 |
| C-N | [CH2]C#N + [N]=C=N | 264.4 |

**N=C=NCB(O)O**

| bond | radicals formed | bond dissociation enthalpy (kJ/mol) |
| --- | --- | --- |
| B-O | N=C=NC[B]O + [OH] (hydroxyl radical) | 630.6 |
| O-H | N=C=NCB([O])O + [H] (hydrogen atom) | 486.8 |
| C-B | [CH2]N=C=N + O[B]O | 406.2 |
| N-H | [N]=C=NCB(O)O + [H] (hydrogen atom) | 368.7 |
| C-H | N=C=N[CH]B(O)O + [H] (hydrogen atom) | 364.5 |
| C-N | [N]=C=N + [CH2]B(O)O | 295.9 |

**N=C=NCC(=O)O**

| bond | radicals formed | bond dissociation enthalpy (kJ/mol) |
| --- | --- | --- |
| O-H | N=C=NCC([O])=O + [H] (hydrogen atom) | 465.0 |
| C-O | N=C=NC[C]=O + [OH] (hydroxyl radical) | 455.5 |
| N-H | [N]=C=NCC(=O)O + [H] (hydrogen atom) | 385.7 |
| C-H | N=C=N[CH]C(=O)O + [H] (hydrogen atom) | 355.3 |
| C-C | [CH2]N=C=N + O=[C]O | 352.7 |
| C-N | [N]=C=N + [CH2]C(=O)O | 290.2 |